# Bond strengths of COC(=O)c1ccc2c(C(=O)O)c[nH]c2c1 (computed, isolated molecules, 298.15 K, ±3 kJ/mol)

| bond | radicals formed | bond dissociation enthalpy (kJ/mol) |
| --- | --- | --- |
| C-O | [CH3] + [O]C(=O)c1ccc2c(C(=O)O)c[nH]c2c1 | 365 |
| C-O | C[O] + O=[C]c1ccc2c(C(=O)O)c[nH]c2c1 | 420 |
| C-C | CO[C]=O + O=C(O)c1c[nH]c2c[c]ccc12 | 456 |
| C-C | COC(=O)c1ccc2[c]c[nH]c2c1 + O=[C]O | 488 |
| C-O | COC(=O)c1ccc2c([C]=O)c[nH]c2c1 + [OH] | 456 |
| C-H | [CH2]OC(=O)c1ccc2c(C(=O)O)c[nH]c2c1 + [H] | 415 |
| C-H | COC(=O)c1[c]cc2c(C(=O)O)c[nH]c2c1 + [H] | 477 |
| C-H | COC(=O)c1c[c]c2c(C(=O)O)c[nH]c2c1 + [H] | 481 |
| O-H | COC(=O)c1ccc2c(C([O])=O)c[nH]c2c1 + [H] | 460 |
| C-H | COC(=O)c1ccc2c(C(=O)O)[c][nH]c2c1 + [H] | 504 |
| N-H | COC(=O)c1ccc2c(c1)[N]C=C2C(=O)O + [H] | 403 |
| C-H | COC(=O)c1[c]c2[nH]cc(C(=O)O)c2cc1 + [H] | 481 |